**Proton affinities of O=C(C=Cc1ccccc1)OCC(F)(F)F (computed, gas phase, 298.15 K, from a machine-learned potential, ±0.6 kcal/mol)**

{"ion_formed": "[OH+]=C(C=Cc1ccccc1)OCC(F)(F)F", "atom": "O", "proton_affinity_kcal_per_mol": 200.4}